# Computed reaction thermochemistry (gas phase, 298.15 K, ±0.6 kcal/mol)

reaction                                                                               ΔH (kcal/mol)
COc1ccc(C)cn1 + O[N+](=O)[O-] (nitric acid) ⇌ COc1ccc(C)c([N+](=O)[O-])n1 + O (water)  -28.2
COc1ccc(C)cn1 + ClCl (chlorine) ⇌ COc1cc(Cl)c(C)cn1 + Cl (hydrogen chloride)           -30.1
COc1ccc(C)cn1 + ClCl (chlorine) ⇌ Cc1ccc(OCCl)nc1 + Cl (hydrogen chloride)             -29.7
COc1ccc(C)cn1 + ClCl (chlorine) ⇌ COc1ccc(CCl)cn1 + Cl (hydrogen chloride)             -27.3
COc1ccc(C)cn1 + O[N+](=O)[O-] (nitric acid) ⇌ COc1cc([N+](=O)[O-])c(C)cn1 + O (water)  -26.8
COc1ccc(C)cn1 + ClCl (chlorine) ⇌ COc1ccc(C)c(Cl)n1 + Cl (hydrogen chloride)           -31.5